## Deprotonation enthalpies of C#Cc1cc(CCCc2nccnn2)ccn1, calculated (gas phase, 298.15 K, ±3 kJ/mol)

ion formed,atom,deprotonation enthalpy (kJ/mol)
[C-]#Cc1cc(CCCc2nccnn2)ccn1,C,1521.2